Conformers, calculated (gas phase, atoms numbered as in the SMILES, hydrogens last, ±0.4 kJ/mol):

CC(=O)c1ccc(F)c2cc3ccccc3cc12

conformer: shape; ΔE (kJ/mol)
1: C1-C2-C4-C5 14°; 0.00
2: C1-C2-C4-C5 -138°; 9.77

CP(C)[C@H]1C(=O)NC(=O)[C@@H]1c1ccco1

conformer: shape | ΔE (kJ/mol)
1: C1-P2-C4-C5 61°; C8-C10-C11-C12 116° | 0.00
2: C1-P2-C4-C5 -41°; C8-C10-C11-C12 13° | 1.36
3: C1-P2-C4-C5 73°; C8-C10-C11-C12 112° | 1.43
4: C1-P2-C4-C5 -168°; C8-C10-C11-C12 113° | 8.61